Conformers (computed, isolated molecules, atoms numbered as in the SMILES, hydrogens last, ±0.1 kcal/mol)

F[C@@]12[C@@H]3CCCC[C@@H]3CN[C@H]1OCO[C@@H]2CCn1cncn1

| conformer | shape | ΔE (kcal/mol) |
| --- | --- | --- |
| 1 | O14-C15-C16-C17 53°; C15-C16-C17-N18 57°; C16-C17-N18-C19 -110° | 0.00 |
| 2 | O14-C15-C16-C17 62°; C15-C16-C17-N18 179°; C16-C17-N18-C19 112° | 1.16 |
| 3 | O14-C15-C16-C17 169°; C15-C16-C17-N18 166°; C16-C17-N18-C19 110° | 1.48 |
| 4 | O14-C15-C16-C17 58°; C15-C16-C17-N18 176°; C16-C17-N18-C19 -117° | 1.79 |

F[C@@]12[C@H](CCn3cncn3)OCO[C@@H]1NC[C@@H]1CCCC[C@H]12

| conformer | shape | ΔE (kcal/mol) |
| --- | --- | --- |
| 1 | C2-C3-C4-C5 170°; C3-C4-C5-N6 -58°; C4-C5-N6-C7 112°; F1 on C2 equatorial; C22 on C2 axial; C4 on C3 equatorial; N15 on C14 equatorial; F1 on C2 axial; C3 on C2 equatorial; O13 on C14 axial; C18 on C17 equatorial; C21 on C22 equatorial; C16 on C17 equatorial; C2 on C22 equatorial | 0.00 |
| 2 | C2-C3-C4-C5 162°; C3-C4-C5-N6 177°; C4-C5-N6-C7 110°; F1 on C2 equatorial; C22 on C2 axial; C4 on C3 equatorial; N15 on C14 equatorial; F1 on C2 axial; C3 on C2 equatorial; O13 on C14 axial; C18 on C17 equatorial; C21 on C22 equatorial; C16 on C17 equatorial; C2 on C22 equatorial | 1.32 |
| 3 | C2-C3-C4-C5 58°; C3-C4-C5-N6 177°; C4-C5-N6-C7 -107°; F1 on C2 equatorial; C22 on C2 axial; C4 on C3 equatorial; N15 on C14 equatorial; F1 on C2 axial; C3 on C2 equatorial; O13 on C14 axial; C18 on C17 equatorial; C21 on C22 equatorial; C16 on C17 equatorial; C2 on C22 equatorial | 1.82 |
| 4 | C2-C3-C4-C5 61°; C3-C4-C5-N6 78°; C4-C5-N6-C7 111°; F1 on C2 equatorial; C22 on C2 axial; C4 on C3 equatorial; N15 on C14 equatorial; F1 on C2 axial; C3 on C2 equatorial; O13 on C14 axial; C18 on C17 equatorial; C21 on C22 equatorial; C16 on C17 equatorial; C2 on C22 equatorial | 3.25 |
| 5 | C2-C3-C4-C5 56°; C3-C4-C5-N6 172°; C4-C5-N6-C7 44°; F1 on C2 equatorial; C22 on C2 axial; C4 on C3 equatorial; N15 on C14 equatorial; F1 on C2 axial; C3 on C2 equatorial; O13 on C14 axial; C18 on C17 equatorial; C21 on C22 equatorial; C16 on C17 equatorial; C2 on C22 equatorial | 3.57 |

O=C(C[C@@H]1C[C@H]2CCCCC[C@@H]2C[C@@H]1S)[C@]12CCC[C@@H]1NCC2

| conformer | shape | ΔE (kcal/mol) |
| --- | --- | --- |
| 1 | O1-C2-C3-C4 21°; C2-C3-C4-C5 -149°; C13-C14-S15-H44 -171°; O1-C2-C16-C17 119°; C3 on C4 axial; C7 on C6 equatorial; C11 on C12 equatorial; S15 on C14 equatorial; hydrogen bond N21-H···O1 2.25 Å | 0.00 |
| 2 | O1-C2-C3-C4 -29°; C2-C3-C4-C5 -73°; C13-C14-S15-H44 -178°; O1-C2-C16-C17 -2°; C3 on C4 axial; C7 on C6 equatorial; C11 on C12 equatorial; S15 on C14 equatorial | 1.34 |
| 3 | O1-C2-C3-C4 -41°; C2-C3-C4-C5 -69°; C13-C14-S15-H44 167°; O1-C2-C16-C17 111° | 1.99 |
| 4 | O1-C2-C3-C4 -15°; C2-C3-C4-C5 -71°; C13-C14-S15-H44 -56°; O1-C2-C16-C17 -176° | 2.15 |
| 5 | O1-C2-C3-C4 72°; C2-C3-C4-C5 -65°; C13-C14-S15-H44 -44°; O1-C2-C16-C17 -3°; C3 on C4 axial; C7 on C6 equatorial; C11 on C12 equatorial; S15 on C14 equatorial | 2.42 |